Conformers of CC[C@H]1CCS[C@H](N(C)C)[C@H]1N(C)c1ccccc1[C@H](C)CO (computed, gas phase, atoms numbered as in the SMILES, hydrogens last, from a machine-learned potential, ±0.004 eV)

conformer: shape | relative energy (eV)
- 1: C1-C2-C3-C4 166°; S6-C7-N8-C9 -177°; C7-C11-N12-C13 -41°; C11-N12-C14-C15 51°; C18-C19-C20-C21 62°; C2 on C3 equatorial; N8 on C7 axial; N12 on C11 axial | 0.000
- 2: C1-C2-C3-C4 72°; S6-C7-N8-C9 -176°; C7-C11-N12-C13 -42°; C11-N12-C14-C15 49°; C18-C19-C20-C21 62°; C2 on C3 equatorial; N8 on C7 axial; N12 on C11 axial | 0.020
- 3: C1-C2-C3-C4 72°; S6-C7-N8-C9 74°; C7-C11-N12-C13 -161°; C11-N12-C14-C15 90°; C18-C19-C20-C21 73° | 0.095
- 4: C1-C2-C3-C4 76°; S6-C7-N8-C9 -175°; C7-C11-N12-C13 -40°; C11-N12-C14-C15 -116°; C18-C19-C20-C21 56°; C2 on C3 equatorial; N8 on C7 axial; N12 on C11 axial | 0.132
- 5: C1-C2-C3-C4 -33°; S6-C7-N8-C9 -176°; C7-C11-N12-C13 -44°; C11-N12-C14-C15 43°; C18-C19-C20-C21 64°; C2 on C3 equatorial; N8 on C7 axial; N12 on C11 axial | 0.204